A relaxed molecule: calculated positions (Å); atoms in no particular order

atom	x (Å)	y (Å)	z (Å)
O1	0.700	-0.663	-2.931
C2	0.794	0.821	4.074
C3	1.411	-0.557	-1.779
C4	1.306	0.393	-0.849
O5	-3.045	-1.727	-1.253
C6	-1.519	-0.010	-2.182
C7	-1.950	-1.430	-2.112
H8	-0.677	0.119	-4.141
H9	3.649	0.825	2.222
C10	-0.113	0.594	3.049
H11	-1.644	-3.303	-0.979
C12	2.154	0.903	3.776
C13	-2.146	0.953	-1.508
H14	0.452	0.933	5.091
H15	2.871	1.080	4.566
H16	-1.964	-1.961	-3.058
C17	0.319	0.444	1.732
H18	-1.303	-1.757	-0.036
H19	0.594	1.204	-0.861
H20	-0.010	1.288	-2.991
H21	-1.807	1.979	-1.560
C22	2.600	0.762	2.472
H23	-0.394	0.257	0.943
H24	-3.015	0.726	-0.908
C25	-0.367	0.262	-3.106
H26	-1.169	0.523	3.266
C27	1.679	0.531	1.452
H28	2.146	-1.342	-1.682
C29	-1.755	-2.230	-0.899
O30	2.204	0.387	0.195

SMILES: C=C(CO/C=C/Oc1ccccc1)[C@H]1CO1